## Bond strengths (computed, isolated molecules, 298.15 K, machine-learned potential, ±0.6 kcal/mol)

### COc1ccc2cccnc2c1

bond: radicals formed, bond dissociation enthalpy (kcal/mol)
C-O: [CH3] + [O]c1ccc2cccnc2c1, 65.9
C-O: C[O] + [c]1ccc2cccnc2c1, 103.3
C-H: [CH2]Oc1ccc2cccnc2c1 + [H], 98.3
C-H: COc1[c]cc2cccnc2c1 + [H], 114.7
C-H: COc1c[c]c2cccnc2c1 + [H], 112.9
C-H: COc1ccc2[c]ccnc2c1 + [H], 112.3
C-H: COc1ccc2c[c]cnc2c1 + [H], 113.6
C-H: COc1ccc2cc[c]nc2c1 + [H], 106.1
C-H: COc1[c]c2ncccc2cc1 + [H], 115.3

### CS(=O)(=O)c1ccc2ccc(C(F)(F)F)nc2c1

C-S: [CH3] + O=[S](=O)c1ccc2ccc(C(F)(F)F)nc2c1, 72.2
C-S: C[S](=O)=O + FC(F)(F)c1ccc2cc[c]cc2n1, 81.6
C-C: CS(=O)(=O)c1ccc2cc[c]nc2c1 + F[C](F)F, 102.4
C-F: CS(=O)(=O)c1ccc2ccc([C](F)F)nc2c1 + [F], 117.0
C-H: [CH2]S(=O)(=O)c1ccc2ccc(C(F)(F)F)nc2c1 + [H], 104.3
C-H: CS(=O)(=O)c1[c]cc2ccc(C(F)(F)F)nc2c1 + [H], 114.9
C-H: CS(=O)(=O)c1c[c]c2ccc(C(F)(F)F)nc2c1 + [H], 113.5
C-H: CS(=O)(=O)c1ccc2[c]cc(C(F)(F)F)nc2c1 + [H], 113.4
C-H: CS(=O)(=O)c1ccc2c[c]c(C(F)(F)F)nc2c1 + [H], 114.8
C-H: CS(=O)(=O)c1[c]c2nc(C(F)(F)F)ccc2cc1 + [H], 117.0

### CS(=O)(=O)c1ccc2ccc(C3CC3)cc2n1

C-S: [CH3] + O=[S](=O)c1ccc2ccc(C3CC3)cc2n1, 72.5
C-S: C[S](=O)=O + [c]1ccc2ccc(C3CC3)cc2n1, 75.6
C-C: CS(=O)(=O)c1ccc2cc[c]cc2n1 + [CH]1CC1, 113.6
C-H: [CH2]S(=O)(=O)c1ccc2ccc(C3CC3)cc2n1 + [H], 104.7
C-H: CS(=O)(=O)c1[c]cc2ccc(C3CC3)cc2n1 + [H], 115.7
C-H: CS(=O)(=O)c1c[c]c2ccc(C3CC3)cc2n1 + [H], 112.8
C-H: CS(=O)(=O)c1ccc2[c]cc(C3CC3)cc2n1 + [H], 113.1
C-H: CS(=O)(=O)c1ccc2c[c]c(C3CC3)cc2n1 + [H], 112.5
C-H: CS(=O)(=O)c1ccc2ccc([C]3CC3)cc2n1 + [H], 96.7
C-H: CS(=O)(=O)c1ccc2ccc(C3[CH]C3)cc2n1 + [H], 108.4
C-H: CS(=O)(=O)c1ccc2ccc(C3CC3)[c]c2n1 + [H], 114.7

### CS(=O)(=O)c1ccc2ccc(C3CC3)nc2c1

C-S: [CH3] + O=[S](=O)c1ccc2ccc(C3CC3)nc2c1, 71.7
C-S: C[S](=O)=O + [c]1ccc2ccc(C3CC3)nc2c1, 82.7
C-C: CS(=O)(=O)c1ccc2cc[c]nc2c1 + [CH]1CC1, 111.0
C-H: [CH2]S(=O)(=O)c1ccc2ccc(C3CC3)nc2c1 + [H], 104.2
C-H: CS(=O)(=O)c1[c]cc2ccc(C3CC3)nc2c1 + [H], 114.8
C-H: CS(=O)(=O)c1c[c]c2ccc(C3CC3)nc2c1 + [H], 113.1
C-H: CS(=O)(=O)c1ccc2[c]cc(C3CC3)nc2c1 + [H], 112.6
C-H: CS(=O)(=O)c1ccc2c[c]c(C3CC3)nc2c1 + [H], 113.1
C-H: CS(=O)(=O)c1ccc2ccc([C]3CC3)nc2c1 + [H], 100.8
C-H: CS(=O)(=O)c1ccc2ccc(C3[CH]C3)nc2c1 + [H], 110.1
C-H: CS(=O)(=O)c1[c]c2nc(C3CC3)ccc2cc1 + [H], 116.4